Interaction energies, calculated (gas phase, molecules kept rigid in the shapes that they have in contact, zero with the same shapes far apart, from a machine-learned potential, ±0.004 eV):

**C[S@@](=O)[C@@H]1CS1 and methylamine, CN, S···N**

| distance (Å) | interaction energy (eV) |
| --- | --- |
| 3.21 | -0.169 |
| 3.41 | -0.298 |
| 3.61 | -0.327 |
| 3.81 | -0.310 |
| 4.01 | -0.274 |
| 4.31 | -0.214 |
| 4.61 | -0.162 |
| 5.11 | -0.101 |
| 5.61 | -0.064 |
| 6.61 | -0.029 |
| 7.61 | -0.015 |
| 9.61 | -0.006 |

**C=NOC(C)=O and dimethyl ether, COC, C···O**

| distance (Å) | interaction energy (eV) |
| --- | --- |
| 2.51 | -0.089 |
| 2.71 | -0.202 |
| 2.91 | -0.227 |
| 3.11 | -0.213 |
| 3.31 | -0.186 |
| 3.61 | -0.140 |
| 3.91 | -0.103 |
| 4.41 | -0.061 |
| 4.91 | -0.036 |
| 5.91 | -0.015 |
| 6.91 | -0.008 |
| 8.91 | -0.002 |

**ammonium, [NH4+] and acetonitrile, CC#N, H···N**

| distance (Å) | interaction energy (eV) |
| --- | --- |
| 1.29 | -0.700 |
| 1.49 | -1.131 |
| 1.69 | -1.224 |
| 1.89 | -1.173 |
| 2.09 | -1.068 |
| 2.39 | -0.894 |
| 2.69 | -0.742 |
| 3.19 | -0.558 |
| 3.69 | -0.436 |
| 4.69 | -0.291 |
| 5.69 | -0.209 |
| 7.69 | -0.125 |

**methyl formate, COC=O and hydrogen bromide, Br, O···Br**

| distance (Å) | interaction energy (eV) |
| --- | --- |
| 2.98 | -0.095 |
| 3.18 | -0.209 |
| 3.38 | -0.235 |
| 3.58 | -0.221 |
| 3.78 | -0.193 |
| 4.08 | -0.146 |
| 4.38 | -0.107 |
| 4.88 | -0.063 |
| 5.38 | -0.038 |
| 6.38 | -0.015 |
| 7.38 | -0.007 |
| 9.38 | -0.002 |

**CCC1=CC1 and 2-pyridone, O=c1cccc[nH]1, C···H**

| distance (Å) | interaction energy (eV) |
| --- | --- |
| 1.97 | -0.120 |
| 2.17 | -0.252 |
| 2.37 | -0.282 |
| 2.57 | -0.266 |
| 2.77 | -0.233 |
| 3.07 | -0.178 |
| 3.37 | -0.131 |
| 3.87 | -0.079 |
| 4.37 | -0.049 |
| 5.37 | -0.021 |
| 6.37 | -0.011 |
| 8.37 | -0.004 |

**O=C(F)CS and methane, C, S···C**

| distance (Å) | interaction energy (eV) |
| --- | --- |
| 3.65 | -0.036 |
| 3.85 | -0.072 |
| 4.05 | -0.081 |
| 4.25 | -0.076 |
| 4.45 | -0.066 |
| 4.75 | -0.050 |
| 5.05 | -0.036 |
| 5.55 | -0.021 |
| 6.05 | -0.012 |
| 7.05 | -0.004 |
| 8.05 | -0.002 |
| 10.05 | 0.000 |